Isomers (computed, isolated molecules, 298.15 K, ±1 kJ/mol)

C7H14FN3:

isomer,relative enthalpy (kJ/mol)
NN[C@@H]1CN[C@@H](F)[C@@H]2CC[C@H]21,34.0
NN[C@@H]1CN[C@H](F)[C@@H]2CC[C@H]21,22.2
NN[C@@H]1CN[C@H](F)[C@@H]2CC[C@@H]21,20.8
NN[C@@H]1CN[C@@H](F)[C@H]2CC[C@H]21,0.0

C14H17N6OP:

isomer,relative enthalpy (kJ/mol)
C#CC[P@@](C)[C@H]1NCCN1C#Cc1nncc(NC(C)=O)n1,6.4
C#CC[P@@](C)[C@@H]1NCCN1C#Cc1nncc(NC(C)=O)n1,0.0

C10H12N2O2:

isomer,relative enthalpy (kJ/mol)
NC(=O)/C(CCc1ccccc1)=N\O,13.4
NC(=O)/C(CCc1ccccc1)=N/O,0.0